Computed bonds broken and formed (gas phase, 298.15 K, bond dissociation enthalpies in kcal/mol, from a machine-learned potential, ±0.5 kcal/mol)

O=C1C=CC=CC1 + BrBr (bromine) -> Br (hydrogen bromide) + O=C1C=CC=C(Br)C1: ΔH -11.5 kcal/mol
  broken: H-C in O=C1C=CC=CC1 110.1, Br-Br in BrBr (bromine) 46.0
  formed: H-Br in Br (hydrogen bromide) 87.2, C-Br in O=C1C=CC=C(Br)C1 80.4